## Calculated electron affinities of radicals (gas phase, 298.15 K, from a machine-learned potential, ±0.4 kcal/mol)

{"radical": "CC1C[N]1", "anion": "CC1C[N-]1", "electron_affinity_kcal_per_mol": 18.4}
{"radical": "CP(C)C1C[N]1", "anion": "CP(C)C1C[N-]1", "electron_affinity_kcal_per_mol": 28.4}
{"radical": "FC(F)(F)C1C[N]1", "anion": "FC(F)(F)C1C[N-]1", "electron_affinity_kcal_per_mol": 36.8}